Conformers of CO[C@](C)(O)c1ccc(C#N)cc1, computed (gas phase, atoms numbered as in the SMILES, hydrogens last, ±0.1 kcal/mol)

conformer: shape, relative energy (kcal/mol)
1: C1-O2-C3-C4 179°; O2-C3-O5-H20 66°; O2-C3-C6-C7 -44°, 0.00
2: C1-O2-C3-C4 54°; O2-C3-O5-H20 -60°; O2-C3-C6-C7 -23°, 0.78
3: C1-O2-C3-C4 169°; O2-C3-O5-H20 -78°; O2-C3-C6-C7 153°, 1.93
4: C1-O2-C3-C4 65°; O2-C3-O5-H20 92°; O2-C3-C6-C7 143°, 3.79